Conformers of CS(=O)(=O)N[C@H](C(=O)O)c1ccc(Cl)cc1 (calculated, isolated molecules, atoms numbered as in the SMILES, hydrogens last, machine-learned potential, ±0.1 kcal/mol):

conformer: shape, ΔE (kcal/mol)
1: C1-S2-N5-C6 -96°; S2-N5-C6-C7 -154°; N5-C6-C7-O8 2°; C6-C7-O9-H22 -179°; N5-C6-C10-C11 57°, 0.00
2: C1-S2-N5-C6 113°; S2-N5-C6-C7 -68°; N5-C6-C7-O8 -23°; C6-C7-O9-H22 177°; N5-C6-C10-C11 -126°, 0.76
3: C1-S2-N5-C6 70°; S2-N5-C6-C7 -90°; N5-C6-C7-O8 -20°; C6-C7-O9-H22 177°; N5-C6-C10-C11 -102°, 1.84
4: C1-S2-N5-C6 -101°; S2-N5-C6-C7 -77°; N5-C6-C7-O8 -29°; C6-C7-O9-H22 178°; N5-C6-C10-C11 -111°, 2.28
5: C1-S2-N5-C6 124°; S2-N5-C6-C7 -167°; N5-C6-C7-O8 -29°; C6-C7-O9-H22 175°; N5-C6-C10-C11 -112°, 2.68